## Geometry, computed (gas phase, Å, at the energy minimum)

### CC(=O)[C@H]1CC[C@H](C#N)[C@H](C)C1, C10H15NO

27
CC(=O)[C@H]1CC[C@H](C#N)[C@H](C)C1
H 1.874 -2.824 -0.422
H -2.301 0.110 -1.357
C -1.282 0.498 0.503
C 1.150 -0.044 -1.103
H 1.912 -0.708 -1.511
H -0.459 -1.481 -1.241
H -1.492 -0.522 0.830
C -1.319 0.463 -1.035
C 0.112 0.877 1.002
C -2.339 1.428 1.077
H 0.317 1.914 0.722
H 1.369 0.956 -1.481
C 1.200 -1.409 1.028
C -0.231 -0.469 -1.586
C 1.216 -0.009 0.431
H -2.336 1.377 2.165
O 0.409 -1.732 1.888
H -0.265 -0.480 -2.675
N -0.978 2.872 -2.023
H 3.180 -1.904 0.312
C -1.147 1.811 -1.594
H 2.352 -3.186 1.241
H 0.122 0.822 2.090
H 2.191 0.406 0.712
H -2.145 2.462 0.785
C 2.227 -2.390 0.515
H -3.336 1.159 0.728

Rotational constants (GHz): 1.631, 0.694, 0.572

### CC(=O)[C@H]1CC[C@H](C#N)[C@@H](C)C1, C10H15NO

27
CC(=O)[C@H]1CC[C@H](C#N)[C@@H](C)C1
C -0.797 2.680 1.690
C 1.551 -2.634 -1.782
C -0.193 0.804 -1.564
H -1.220 0.525 -1.808
H -0.268 -0.969 3.086
H 0.278 1.103 -2.501
O -0.422 -1.720 -2.748
H -1.162 -1.117 0.159
H 1.715 -2.882 -0.734
N -0.748 3.568 2.430
H 2.485 -2.218 -2.163
C 0.515 -0.413 -0.986
H -1.869 1.296 0.579
H -1.822 -0.386 2.489
H 1.297 -3.526 -2.346
H 0.916 0.609 1.566
C -0.128 -0.812 0.349
H 1.568 -0.173 -0.796
C -0.819 1.554 0.753
C 0.463 -1.601 -1.929
C -0.782 -0.106 2.665
C -0.122 0.327 1.364
C -0.181 1.964 -0.580
H 0.384 -1.675 0.782
H 0.845 2.289 -0.389
H -0.766 0.693 3.405
H -0.715 2.821 -0.991

Rotational constants (GHz): 1.983, 0.515, 0.445

### CC(=O)[C@H]1CC[C@H](C#N)C[C@H]1C(N)=O, C10H14N2O2

28
CC(=O)[C@H]1CC[C@H](C#N)C[C@H]1C(N)=O
C 0.153 -1.193 1.532
C 0.418 -0.040 -2.159
H -0.461 -1.934 2.044
C 0.778 1.263 1.490
H 0.950 2.099 -0.475
H 0.843 0.955 -3.989
O -2.385 -0.214 0.553
H 1.192 -1.521 1.615
H 0.610 2.222 1.978
H 0.168 2.003 -2.722
C 0.362 1.330 0.024
H 1.849 1.052 1.554
C -0.215 -1.143 0.046
C 0.009 0.166 2.233
H 1.648 -0.278 -0.506
H -1.680 -2.096 -1.831
H 1.846 1.500 -2.616
N -2.277 -1.750 -1.100
C 0.585 -0.027 -0.646
H 0.070 -2.092 -0.409
N 0.897 -0.029 4.691
H -0.690 1.611 -0.052
H -3.239 -1.561 -1.323
O -0.006 -1.022 -2.735
C 0.489 0.060 3.613
C 0.851 1.179 -2.927
C -1.721 -0.969 -0.140
H -1.047 0.428 2.259

Rotational constants (GHz): 1.147, 0.486, 0.394

### CC(=O)[C@H]1CC[C@H](C(=O)O)C[C@H]1N(C)C, C11H19NO3

34
CC(=O)[C@H]1CC[C@H](C(=O)O)C[C@H]1N(C)C
H 1.176 0.038 -0.869
H -1.459 -2.241 3.157
H -0.811 1.598 0.825
H 3.060 -0.828 0.226
H -2.782 0.444 -0.475
H 1.914 -1.971 0.945
C -1.362 -0.999 -1.186
O -2.061 -0.343 1.634
H 0.225 -2.129 2.583
C 2.392 -1.005 1.083
C -0.308 1.606 -2.568
C -0.204 1.453 -0.069
H 2.998 -1.059 1.985
C -0.428 -1.065 0.030
H -0.752 -1.162 -2.080
H -0.898 -3.217 1.771
C 0.550 0.128 0.035
C -2.100 0.326 -1.313
H -0.477 1.585 -4.423
O 0.870 1.850 -2.641
H -1.694 2.427 -1.263
N 1.405 0.056 1.231
H 2.717 1.641 0.654
H -2.683 0.341 -2.232
C -0.816 -2.257 2.283
H 0.508 2.271 -0.145
H -2.077 -1.822 -1.145
C -1.117 1.497 -1.293
H 2.784 1.130 2.350
C 2.114 1.298 1.508
H 0.154 -1.983 -0.060
C -1.189 -1.138 1.348
O -1.068 1.445 -3.673
H 1.422 2.086 1.788

Rotational constants (GHz): 0.855, 0.486, 0.371

### CC(=O)[C@H]1CC[C@@H](C(=O)O)C[C@H]1N(C)C, C11H19NO3

34
CC(=O)[C@H]1CC[C@@H](C(=O)O)C[C@H]1N(C)C
H -1.142 2.154 4.308
H 2.138 1.611 -0.527
H -0.629 -1.590 -2.896
C 1.098 1.697 -0.856
O -1.695 0.927 -1.523
H 0.108 -2.686 1.823
C -0.739 0.282 -1.898
H -1.427 0.345 0.814
H 0.504 -3.657 -1.019
H -1.762 -0.428 -3.633
H 1.201 1.451 1.884
C -0.632 -2.567 1.016
H 1.328 -2.237 -1.649
H 1.774 -2.874 -0.058
C -0.409 0.228 1.190
H 1.451 -0.627 0.605
C -0.585 2.327 2.535
H 0.773 3.400 0.423
C 0.581 0.279 -1.134
C -0.795 -0.544 -3.155
O -1.119 3.399 2.423
O -0.626 1.622 3.690
H 1.319 -0.218 -1.765
H 1.112 2.267 -1.787
C 0.298 2.445 0.201
H -0.448 -0.324 2.126
C 0.933 -2.695 -0.745
H -0.943 -3.560 0.697
N -0.095 -1.863 -0.139
C 0.200 1.609 1.467
H -0.705 2.656 -0.162
H 0.001 -0.242 -3.839
C 0.437 -0.529 0.171
H -1.504 -2.056 1.412

Rotational constants (GHz): 0.873, 0.434, 0.345

### CC(=O)[C@H]1CC[C@@H](C(=O)O)C[C@@H]1N(C)C, C11H19NO3

34
CC(=O)[C@H]1CC[C@@H](C(=O)O)C[C@@H]1N(C)C
H -1.854 -2.574 0.685
C -1.368 0.285 0.642
C 2.466 -0.945 -1.346
H 1.905 -1.876 -1.258
N 0.124 -1.757 0.778
H -0.756 -1.521 2.714
H 0.957 -1.061 2.573
H 1.821 2.394 -0.270
O -2.185 0.365 -2.052
H 2.005 -0.352 -2.136
C 0.200 -1.762 2.228
C 2.411 -0.239 -0.016
H -2.242 -0.346 0.478
H -0.517 -3.732 0.648
H -2.318 2.369 -3.082
H 0.865 1.546 -1.476
H 1.230 0.711 1.432
H -0.207 -0.628 -0.895
C -1.555 1.621 -0.074
H -1.298 0.487 1.713
C 1.120 0.455 0.375
C -0.101 -0.443 0.177
H -0.437 3.427 -0.492
C -1.946 1.419 -1.521
H 3.499 -1.164 -1.596
H -2.399 2.157 0.370
O -2.035 2.591 -2.186
H 0.497 -2.757 2.556
H -0.865 -2.741 -0.776
C -0.833 -2.745 0.313
O 3.374 -0.202 0.720
C 0.943 1.762 -0.405
H -0.192 2.760 1.116
C -0.306 2.499 0.062

Rotational constants (GHz): 0.818, 0.463, 0.382